## Enthalpies of isomers, calculated (gas phase, 298.15 K)

### C12H23FN3PS3 (±0.3 kcal/mol)

isomer,enthalpy above the lowest of these (kcal/mol)
CC[C@](C)(CSC)c1sc([P@](C)CNN)nc1SCF,1.6
CC[C@](C)(CSC)c1sc([P@@](C)CNN)nc1SCF,0.0

### C9H18N2 (±0.5 kcal/mol)

isomer,enthalpy above the lowest of these (kcal/mol)
CC(C)[C@H]1C[C@@H]2NCNC[C@@H]21,20.2
C1CN[C@H]2CCCC[C@@H]2NC1,5.1
C[C@H]1C[C@H]2CCNCN[C@H]2C1,4.8
NC[C@H]1CCN[C@H]2CCC[C@@H]12,0.0

### C14H27N (±0.7 kcal/mol)

isomer,enthalpy above the lowest of these (kcal/mol)
CN(C)C(C)(C)[C@H]1CCC[C@H]2CCC[C@@H]21,14.3
CC(C)(C)[C@H]1C[C@H](N)[C@H]2CCCCC[C@@H]21,0.0

### C5H11NOS (±0.18 kcal/mol)

isomer,enthalpy above the lowest of these (kcal/mol)
N[C@H]1SCCC[C@H]1O,0.8
N[C@H]1SCCC[C@@H]1O,0.0

### C11H14FN3O (±0.3 kcal/mol)

isomer,enthalpy above the lowest of these (kcal/mol)
Cc1n[nH]cc1C#C[C@]1(N)CCOC[C@H]1F,0.6
Cc1n[nH]cc1C#C[C@]1(N)CCOC[C@@H]1F,0.0

### C9H14FNO (±0.2 kcal/mol)

isomer,enthalpy above the lowest of these (kcal/mol)
F[C@H]1CO[C@H]2[C@@H](C1)[C@@H]1NCC[C@H]12,22.6
F[C@H]1CO[C@H]2[C@H]3CCN[C@@H]3[C@H]2C1,22.6
F[C@H]1CO[C@H]2[C@@H]3CCN[C@H]3[C@H]2C1,22.5
F[C@H]1CO[C@H]2[C@H]3CCN[C@H]3[C@H]2C1,0.0

### C3H7BO4 (±0.18 kcal/mol)

isomer,enthalpy above the lowest of these (kcal/mol)
O/C=C/OCB(O)O,5.4
O/C=C\OCB(O)O,0.0

### C7H14N2O2 (±0.2 kcal/mol)

isomer,enthalpy above the lowest of these (kcal/mol)
CC(=O)N[C@H]1CCC[C@H](N)O1,1.9
CC(=O)N[C@H]1CCC[C@@H](N)O1,0.0